**Computed acidities of C=CC(=C)CC(C)=O (gas phase, 298.15 K, ±1.9 kJ/mol)**

{"ion_formed": "C=CC(=C)[CH-]C(C)=O", "atom": "C", "deprotonation_enthalpy_kj_per_mol": 1498}
{"ion_formed": "C=CC(=C)CC([CH2-])=O", "atom": "C", "deprotonation_enthalpy_kj_per_mol": 1531}